Calculated geometry (gas phase, Å, at the energy minimum):

27
C11H12N2O2
N -0.5078 2.3435 -1.2263
C -0.7493 3.5344 -0.6014
C 0.7485 -2.1922 2.3637
O -0.6829 3.6967 0.6029
H -2.2102 4.8322 -1.4300
H 0.3875 -0.2982 3.2496
H 1.3032 -4.6332 1.4228
H -0.6233 5.5608 -1.2176
C 0.2948 -1.2454 -1.1148
H 0.9386 -2.7492 3.2655
C -0.0476 0.9146 0.7156
C 0.7580 -2.6151 1.0624
H -0.1793 1.7367 1.3987
C 0.4454 -1.4636 0.2608
C -0.1859 1.0986 -0.6511
H 1.8667 -4.0011 -0.1236
H -0.9145 4.4541 -2.5762
O -0.0618 -4.5516 -0.1476
C -1.1402 4.6588 -1.5317
N 0.4603 -0.8469 2.4146
H -0.1386 0.2092 -2.6137
H -0.5952 2.3420 -2.2264
H 0.4056 -2.0585 -1.8183
C 1.0324 -3.9944 0.5771
C 0.2668 -0.3780 1.1382
H -0.8568 -4.3787 0.3608
C -0.0142 0.0244 -1.5539

Structure: CC(=O)Nc1ccc2c(CO)c[nH]c2c1

21
C9H10OS
H 1.0827 3.0434 -3.1158
C -1.1743 -1.4949 2.5454
C 1.0900 1.1219 -0.2681
H -0.6456 0.5980 2.4304
S 2.3335 0.2398 0.2923
H 0.4483 3.0869 -0.7104
H 0.0467 1.6650 -2.7406
C -1.0981 -2.6973 0.4586
H -1.6350 -3.5804 2.3392
C -0.5482 -0.3763 0.5326
H -1.2211 -3.6144 -0.0992
H 1.7922 1.4390 -2.9147
O -0.2135 0.8039 -0.1333
C -1.3312 -2.6773 1.8298
C 1.0197 2.1149 -2.5520
C 1.2111 2.3900 -1.0598
H 2.1928 2.8162 -0.8751
H -0.5108 -1.5313 -1.2643
H -1.3560 -1.4772 3.6103
C -0.7802 -0.3308 1.8958
C -0.7033 -1.5391 -0.2012

Structure: CCC(=S)Oc1ccccc1